Relaxed molecules, computed positions (pm). Atoms in the order of the SMILES, hydrogens last

## CC(=O)Cc1ccccn1

atom  x (pm)  y (pm)  z (pm)
C1    -247.6  99.1    63.2
C2    -208.4  5.8     -47.9
O3    -243.8  21.8    -162.7
C4    -117.7  -110.3  -9.6
C5    24.6    -61.3   -2.2
C6    103.9   -56.7   -116.9
C7    233.1   -7.5    -107.2
C8    278.9   35.6    16.7
C9    192.5   27.8    125.1
N10   67.7    -19.2   117.2
H11   -293.6  188.6   22.5
H12   -160.5  123.7   123.8
H13   -318.5  48.0    128.5
H14   -127.9  -187.2  -85.8
H15   -145.8  -149.5  88.0
H16   63.7    -90.7   -211.3
H17   296.8   -2.9    -194.3
H18   378.8   74.4    29.5
H19   224.3   60.6    223.2

Double bond: C2=O3
Aromatic bonds: C5:C6, C5:N10, C6:C7, C7:C8, C8:C9, C9:N10

Angles: C1–C2–O3 123°, C1–C2–C4 116°, O3–C2–C4 121°, C2–C4–C5 109°, C4–C5–C6 120°, C4–C5–N10 117°, C6–C5–N10 123°, C5–C6–C7 119°, C6–C7–C8 119°, C7–C8–C9 118°, C8–C9–N10 124°, C5–N10–C9 118°

## C=C[C@@H](OC(C)=N)C1CCC1

atom  x (pm)  y (pm)  z (pm)
C1    -283.7  -29.3   12.7
C2    -170.7  -74.7   -41.1
C3    -36.7   -13.7   -15.4
O4    47.1    -110.5  51.7
C5    39.8    -115.4  186.1
C6    124.3   -227.7  237.9
N7    -30.8   -33.2   252.5
C8    35.9    23.0    -142.9
C9    -26.6   146.9   -211.7
C10   81.1    234.9   -144.3
C11   163.3   106.7   -116.7
H12   -379.1  -75.0   -9.4
H13   -282.5  54.4    81.2
H14   -171.8  -160.3  -107.8
H15   -47.4   73.3    49.6
H16   127.8   -226.6  346.4
H17   83.1    -322.6  204.0
H18   225.3   -219.5  198.1
H19   -21.5   -52.9   351.5
H20   48.0    -66.2   -204.3
H21   -14.0   142.9   -319.7
H22   -130.9  167.9   -189.0
H23   44.8    280.4   -52.3
H24   127.9   311.7   -205.2
H25   209.2   95.7    -18.7
H26   238.7   89.8    -193.4

Double bonds: C1=C2, C5=N7

Angles: C1–C2–C3 124°, C2–C3–O4 109°, C2–C3–C8 113°, O4–C3–C8 106°, C3–O4–C5 117°, O4–C5–C6 110°, O4–C5–N7 122°, C6–C5–N7 128°, C3–C8–C9 112°, C3–C8–C11 113°, C9–C8–C11 89°, C8–C9–C10 89°, C9–C10–C11 89°, C8–C11–C10 89°

C3 [C@@H]: H15, O4, C8 clockwise seen from C2

## CS(=O)(=O)/C=C\C(=O)CCc1ccccc1

atom  x (pm)  y (pm)  z (pm)
C1    -182.3  286.0   274.1
S2    -10.3   256.9   248.3
O3    25.7    317.1   122.9
O4    60.8    290.6   367.9
C5    0.4     82.2    228.2
C6    -17.9   25.8    109.0
C7    -59.3   99.3    -15.6
O8    -176.5  124.5   -33.5
C9    46.3    127.9   -119.4
C10   34.1    27.8    -235.6
C11   47.6    -114.1  -187.4
C12   -65.3   -193.5  -167.2
C13   -53.6   -321.6  -113.8
C14   71.5    -371.9  -80.1
C15   184.8   -293.7  -100.3
C16   172.8   -165.9  -153.5
H17   -236.3  251.8   186.0
H18   -192.6  393.5   287.4
H19   -214.0  233.4   363.7
H20   25.8    26.9    317.5
H21   -5.4    -81.5   97.2
H22   30.0    229.6   -154.8
H23   145.3   122.2   -74.2
H24   111.4   50.4    -309.0
H25   -62.8   41.6    -283.6
H26   -162.9  -154.3  -192.6
H27   -142.1  -381.8  -98.9
H28   80.7    -471.4  -38.8
H29   282.6   -332.5  -75.1
H30   261.3   -105.4  -168.8

Double bonds: S2=O3, S2=O4, C5=C6, C7=O8
Aromatic bonds: C11:C12, C11:C16, C12:C13, C13:C14, C14:C15, C15:C16

Angles: C1–S2–O3 108°, C1–S2–O4 109°, C1–S2–C5 104°, O3–S2–O4 120°, O3–S2–C5 107°, O4–S2–C5 107°, S2–C5–C6 121°, C5–C6–C7 125°, C6–C7–O8 119°, C6–C7–C9 118°, O8–C7–C9 122°, C7–C9–C10 110°, C9–C10–C11 111°, C10–C11–C12 121°, C10–C11–C16 121°, C12–C11–C16 119°, C11–C12–C13 121°, C12–C13–C14 120°, C13–C14–C15 120°, C14–C15–C16 120°, C11–C16–C15 121°

C5=C6 Z: S2 and C7 on the same side